**Electron affinities of radicals, calculated (isolated molecules, 298.15 K, machine-learned potential, ±1.8 kJ/mol)**

{"radical": "[O]Cc1cocc1F", "anion": "[O-]Cc1cocc1F", "electron_affinity_kj_per_mol": 216.2}
{"radical": "OCc1cocc1[S]", "anion": "OCc1cocc1[S-]", "electron_affinity_kj_per_mol": 245.6}
{"radical": "[O]c1cocc1Cc1ccccc1", "anion": "[O-]c1cocc1Cc1ccccc1", "electron_affinity_kj_per_mol": 192.6}
{"radical": "[O]c1cocc1Cl", "anion": "[O-]c1cocc1Cl", "electron_affinity_kj_per_mol": 208.1}
{"radical": "[O]c1cocc1F", "anion": "[O-]c1cocc1F", "electron_affinity_kj_per_mol": 201.2}
{"radical": "[O]c1cocc1O", "anion": "[O-]c1cocc1O", "electron_affinity_kj_per_mol": 201.4}
{"radical": "[O]c1cocc1S", "anion": "[O-]c1cocc1S", "electron_affinity_kj_per_mol": 210.6}
{"radical": "Oc1cocc1[S]", "anion": "Oc1cocc1[S-]", "electron_affinity_kj_per_mol": 242.3}
{"radical": "[S]c1ccoc1", "anion": "[S-]c1ccoc1", "electron_affinity_kj_per_mol": 206.8}